Calculated proton affinities (isolated molecules, 298.15 K, ±0.02 eV)

CSc1ccc(Br)c(Cl)c1:

{"ion_formed": "C[SH+]c1ccc(Br)c(Cl)c1", "atom": "S", "proton_affinity_ev": 8.459}

Nc1nc2ccc(C3CC3)cc2[nH]1:

{"ion_formed": "Nc1[nH]c2cc(C3CC3)ccc2[nH+]1", "atom": "N", "proton_affinity_ev": 10.179}
{"ion_formed": "[NH3+]c1nc2ccc(C3CC3)cc2[nH]1", "atom": "N", "proton_affinity_ev": 8.745}

CSCOC(=O)CC(C)C:

{"ion_formed": "CSCOC(=[OH+])CC(C)C", "atom": "O", "proton_affinity_ev": 8.816}
{"ion_formed": "C[SH+]COC(=O)CC(C)C", "atom": "S", "proton_affinity_ev": 8.628}
{"ion_formed": "CSC[OH+]C(=O)CC(C)C", "atom": "O", "proton_affinity_ev": 8.067}

CC(=O)NC1CCN1:

{"ion_formed": "CC(=O)NC1CC[NH2+]1", "atom": "N", "proton_affinity_ev": 9.980}
{"ion_formed": "CC(=[OH+])NC1CCN1", "atom": "O", "proton_affinity_ev": 9.780}

C[Si](C)(C)COCOCC(=O)O:

{"ion_formed": "C[Si](C)(C)C[OH+]COCC(=O)O", "atom": "O", "proton_affinity_ev": 9.230}
{"ion_formed": "C[Si](C)(C)COC[OH+]CC(=O)O", "atom": "O", "proton_affinity_ev": 8.618}

O=[N+]([O-])C1COCO1:

{"ion_formed": "O=[N+]([O-])C1C[OH+]CO1", "atom": "O", "proton_affinity_ev": 7.742}
{"ion_formed": "O=[N+]([O-])C1COC[OH+]1", "atom": "O", "proton_affinity_ev": 7.733}